Computed bond dissociation enthalpy by substituent (isolated molecules, 298.15 K, from a machine-learned potential, ±0.4 kcal/mol):

substituent	molecule	product	bond dissociation enthalpy (kcal/mol)
dimethylamino	CN(C)C1CS1	CN(C)[C]1CS1 + [H]	97.0
carboxy	O=C(O)C1CS1	O=C(O)[C]1CS1 + [H]	97.4
carbamoyl	NC(=O)C1CS1	NC(=O)[C]1CS1 + [H]	98.9
methyl	CC1CS1	C[C]1CS1 + [H]	100.0
propargyl	C#CCC1CS1	C#CC[C]1CS1 + [H]	101.5